Isomers, calculated (isolated molecules, 298.15 K)

C8H16BrNO3S (±1 kJ/mol)

| isomer | enthalpy above the lowest of these (kJ/mol) |
| --- | --- |
| CC(C)[C@H]1CO[C@H](Br)C[C@@H]1S(N)(=O)=O | 9.3 |
| CC(C)[C@H]1CO[C@@H](Br)C[C@@H]1S(N)(=O)=O | 0.0 |
| CC(C)[C@H]1CO[C@@H](Br)C[C@H]1S(N)(=O)=O | 15.9 |
| CC(C)[C@H]1CO[C@H](Br)C[C@H]1S(N)(=O)=O | 6.5 |

C5H4F5NO (±0.9 kJ/mol)

| isomer | enthalpy above the lowest of these (kJ/mol) |
| --- | --- |
| FC(F)/N=C\C=C/OC(F)(F)F | 19.0 |
| FC(F)/N=C/C=C/OC(F)(F)F | 0.0 |
| FC(F)/N=C/C=C\OC(F)(F)F | 2.4 |
| FC(F)/N=C\C=C\OC(F)(F)F | 15.8 |

C8H17NOSi (±0.9 kJ/mol)

| isomer | enthalpy above the lowest of these (kJ/mol) |
| --- | --- |
| C[Si](C)(C)/C=C/[C@H](C=O)CN | 0.0 |
| C[Si](C)(C)/C=C\[C@H](C=O)CN | 5.5 |

C11H18N6O (±1.2 kJ/mol)

| isomer | enthalpy above the lowest of these (kJ/mol) |
| --- | --- |
| CN[C@H]1CNCC[C@H]1Cc1cc(C(N)=O)nnn1 | 1.9 |
| CN[C@H]1CNCC[C@@H]1Cc1cc(C(N)=O)nnn1 | 0.0 |

C7H12F3N (±0.9 kJ/mol)

| isomer | enthalpy above the lowest of these (kJ/mol) |
| --- | --- |
| CN(C)C/C=C/CC(F)(F)F | 0.0 |
| CN(C)C/C=C\CC(F)(F)F | 6.1 |

C7H13N3O (±2 kJ/mol)

| isomer | enthalpy above the lowest of these (kJ/mol) |
| --- | --- |
| CC(=O)NC[C@H](CN)CC#N | 0.5 |
| C#CCNC(=O)NCN(C)C | 193.0 |
| CN(C)CN(C=O)CCC#N | 86.6 |
| CC(C)CCCC(=O)N=[N+]=[N-] | 151.6 |
| CC(C)CNC(=O)NCC#N | 0.0 |

C10H13ClFN3O2S (±1.2 kJ/mol)

| isomer | enthalpy above the lowest of these (kJ/mol) |
| --- | --- |
| CC[C@]1(F)C[C@H](Cl)CS[C@@H](/N=N/c2ncco2)O1 | 2.8 |
| CC[C@]1(F)C[C@H](Cl)CS[C@H](/N=N/c2ncco2)O1 | 0.0 |

C7H11NO3 (±0.9 kJ/mol)

| isomer | enthalpy above the lowest of these (kJ/mol) |
| --- | --- |
| C[C@H]1C[C@H]([N+](=O)[O-])CCC1=O | 3.2 |
| C[C@H]1C[C@@H]([N+](=O)[O-])CCC1=O | 0.0 |